A relaxed molecule, calculated positions (Å). Atoms in the order of the SMILES, hydrogens last

18
C4H7O6P
C 0.190 -3.158 0.808
C -0.181 -1.857 0.155
O -1.312 -1.570 -0.152
C 0.978 -0.904 -0.121
C 0.469 0.374 -0.712
O 0.438 0.625 -1.888
O 0.013 1.216 0.243
P -0.435 2.738 -0.145
O 0.702 3.628 -0.264
O -1.408 2.562 -1.353
O -1.435 3.049 1.020
H -0.695 -3.774 0.927
H 0.929 -3.681 0.202
H 0.644 -2.967 1.781
H 1.516 -0.710 0.806
H 1.659 -1.374 -0.829
H -0.977 2.043 -2.049
H -1.096 3.759 1.573

SMILES: CC(=O)CC(=O)OP(=O)(O)O